## Enthalpies of isomers (calculated, isolated molecules, 298.15 K)

### C17H24ClN3S (±1.3 kJ/mol)

isomer: relative enthalpy (kJ/mol)
- Cl[C@@H]1Cc2csc(N/C=C/[C@@H]3CN[C@H]4CNCC[C@H]4C3)c2C1: 0.0
- Cl[C@@H]1Cc2csc(N/C=C\[C@@H]3CN[C@H]4CNCC[C@@H]4C3)c2C1: 5.1
- Cl[C@@H]1Cc2csc(N/C=C\[C@@H]3CN[C@@H]4CNCC[C@@H]4C3)c2C1: 15.9
- Cl[C@@H]1Cc2csc(N/C=C/[C@@H]3CN[C@@H]4CNCC[C@@H]4C3)c2C1: 42.4

### C5H11OPS (±0.8 kJ/mol)

- C=CCC[P@@H][S@@](C)=O: 0.0
- C=CCC[P@@H][S@](C)=O: 0.5

### C8H15N7S (±3 kJ/mol)

- c1nnnn1CS[C@@H]1CN[C@@H]2CNCN[C@@H]21: 0.0
- NN(/C=N/[C@@H]1CCCNCC1)c1nnns1: 61.7

### C8H12O2 (±0.8 kJ/mol)

- C=CC/C=C/[C@@H](C=O)CO: 0.0
- C=CC/C=C\[C@@H](C=O)CO: 4.1